Bond lengths and angles (calculated, gas phase, atoms numbered as in the SMILES, hydrogens last)

CCOc1cc([C@H](N)/N=N\c2cscn2)c(OC)cc1NN

{"bond": "C1-C2", "length_angstrom": 1.508}
{"bond": "C2-O3", "length_angstrom": 1.419}
{"bond": "O3-C4", "length_angstrom": 1.371}
{"bond": "C4:C5", "length_angstrom": 1.384}
{"bond": "C5:C6", "length_angstrom": 1.395}
{"bond": "C6-C7", "length_angstrom": 1.506}
{"bond": "C7-N8", "length_angstrom": 1.442}
{"bond": "C7-N9", "length_angstrom": 1.514}
{"bond": "N9=N10", "length_angstrom": 1.241}
{"bond": "N10-C11", "length_angstrom": 1.433}
{"bond": "C11:C12", "length_angstrom": 1.364}
{"bond": "C12:S13", "length_angstrom": 1.707}
{"bond": "S13:C14", "length_angstrom": 1.715}
{"bond": "C14:N15", "length_angstrom": 1.303}
{"bond": "C6:C16", "length_angstrom": 1.394}
{"bond": "C16-O17", "length_angstrom": 1.366}
{"bond": "O17-C18", "length_angstrom": 1.414}
{"bond": "C16:C19", "length_angstrom": 1.393}
{"bond": "C19:C20", "length_angstrom": 1.390}
{"bond": "C20-N21", "length_angstrom": 1.395}
{"bond": "N21-N22", "length_angstrom": 1.413}
{"bond": "C20:C4", "length_angstrom": 1.402}
{"bond": "N15:C11", "length_angstrom": 1.370}

{"angle": "C1-C2-O3", "value_degrees": 107.5}
{"angle": "C2-O3-C4", "value_degrees": 116.8}
{"angle": "O3-C4-C5", "value_degrees": 125.2}
{"angle": "O3-C4-C20", "value_degrees": 115.0}
{"angle": "C5-C4-C20", "value_degrees": 119.8}
{"angle": "C4-C5-C6", "value_degrees": 121.2}
{"angle": "C5-C6-C7", "value_degrees": 120.2}
{"angle": "C5-C6-C16", "value_degrees": 118.5}
{"angle": "C7-C6-C16", "value_degrees": 121.3}
{"angle": "C6-C7-N8", "value_degrees": 111.4}
{"angle": "C6-C7-N9", "value_degrees": 112.1}
{"angle": "N8-C7-N9", "value_degrees": 109.2}
{"angle": "C7-N9-N10", "value_degrees": 121.4}
{"angle": "N9-N10-C11", "value_degrees": 121.4}

CCOc1cc(C)c(C(=O)O)c(B(O)O)c1

{"bond": "C1-C2", "length_angstrom": 1.508}
{"bond": "C2-O3", "length_angstrom": 1.423}
{"bond": "O3-C4", "length_angstrom": 1.353}
{"bond": "C4:C5", "length_angstrom": 1.395}
{"bond": "C5:C6", "length_angstrom": 1.385}
{"bond": "C6-C7", "length_angstrom": 1.503}
{"bond": "C6:C8", "length_angstrom": 1.412}
{"bond": "C8-C9", "length_angstrom": 1.477}
{"bond": "C9=O10", "length_angstrom": 1.206}
{"bond": "C9-O11", "length_angstrom": 1.359}
{"bond": "C8:C12", "length_angstrom": 1.402}
{"bond": "C12-B13", "length_angstrom": 1.580}
{"bond": "B13-O14", "length_angstrom": 1.359}
{"bond": "B13-O15", "length_angstrom": 1.367}
{"bond": "C12:C16", "length_angstrom": 1.398}
{"bond": "C16:C4", "length_angstrom": 1.391}

{"angle": "C1-C2-O3", "value_degrees": 107.2}
{"angle": "C2-O3-C4", "value_degrees": 117.7}
{"angle": "O3-C4-C5", "value_degrees": 115.6}
{"angle": "O3-C4-C16", "value_degrees": 124.6}
{"angle": "C5-C4-C16", "value_degrees": 119.8}
{"angle": "C4-C5-C6", "value_degrees": 121.6}
{"angle": "C5-C6-C7", "value_degrees": 118.4}
{"angle": "C5-C6-C8", "value_degrees": 118.3}
{"angle": "C7-C6-C8", "value_degrees": 123.3}
{"angle": "C6-C8-C9", "value_degrees": 120.1}
{"angle": "C6-C8-C12", "value_degrees": 120.8}
{"angle": "C9-C8-C12", "value_degrees": 119.1}
{"angle": "C8-C9-O10", "value_degrees": 127.1}
{"angle": "C8-C9-O11", "value_degrees": 111.9}

CCOc1cc(C)c(COC(=O)O)c2ncsc12

{"bond": "C1-C2", "length_angstrom": 1.507}
{"bond": "C2-O3", "length_angstrom": 1.424}
{"bond": "O3-C4", "length_angstrom": 1.353}
{"bond": "C4:C5", "length_angstrom": 1.385}
{"bond": "C5:C6", "length_angstrom": 1.409}
{"bond": "C6-C7", "length_angstrom": 1.504}
{"bond": "C6:C8", "length_angstrom": 1.390}
{"bond": "C8-C9", "length_angstrom": 1.493}
{"bond": "C9-O10", "length_angstrom": 1.449}
{"bond": "O10-C11", "length_angstrom": 1.324}
{"bond": "C11=O12", "length_angstrom": 1.203}
{"bond": "C11-O13", "length_angstrom": 1.341}
{"bond": "C8:C14", "length_angstrom": 1.405}
{"bond": "C14:N15", "length_angstrom": 1.387}
{"bond": "N15:C16", "length_angstrom": 1.293}
{"bond": "C16:S17", "length_angstrom": 1.735}
{"bond": "S17:C18", "length_angstrom": 1.723}
{"bond": "C18:C4", "length_angstrom": 1.397}
{"bond": "C18:C14", "length_angstrom": 1.399}

{"angle": "C1-C2-O3", "value_degrees": 107.3}
{"angle": "C2-O3-C4", "value_degrees": 117.3}
{"angle": "O3-C4-C5", "value_degrees": 126.0}
{"angle": "O3-C4-C18", "value_degrees": 116.2}
{"angle": "C5-C4-C18", "value_degrees": 117.8}
{"angle": "C4-C5-C6", "value_degrees": 121.6}
{"angle": "C5-C6-C7", "value_degrees": 118.5}
{"angle": "C5-C6-C8", "value_degrees": 120.6}
{"angle": "C7-C6-C8", "value_degrees": 120.8}
{"angle": "C6-C8-C9", "value_degrees": 122.2}
{"angle": "C6-C8-C14", "value_degrees": 118.0}
{"angle": "C9-C8-C14", "value_degrees": 119.8}
{"angle": "C8-C9-O10", "value_degrees": 107.6}
{"angle": "C9-O10-C11", "value_degrees": 113.9}